**Bond dissociation enthalpy by substituent (computed, gas phase, 298.15 K, ±0.5 kcal/mol)**

| substituent | molecule | product | bond dissociation enthalpy (kcal/mol) |
| --- | --- | --- | --- |
| 2-thienyl | CC(CC=O)c1cccs1 | [CH2]C(CC=O)c1cccs1 + [H] | 101.9 |
| 4-nitrophenyl | CC(CC=O)c1ccc([N+](=O)[O-])cc1 | [CH2]C(CC=O)c1ccc([N+](=O)[O-])cc1 + [H] | 101.6 |
| hydroxymethyl | CC(CO)CC=O | [CH2]C(CO)CC=O + [H] | 102.1 |
| propargyl | C#CCC(C)CC=O | C#CCC([CH2])CC=O + [H] | 102.3 |
| acetyl | CC(=O)C(C)CC=O | [CH2]C(CC=O)C(C)=O + [H] | 101.4 |